Computed reaction enthalpies from bond strengths (isolated molecules, 298.15 K, bond dissociation enthalpies in kJ/mol, from a machine-learned potential, ±3 kJ/mol)

C=CCOC=Cc1ccco1 + S -> SC=Cc1ccco1 + C=CCO
Broken: C-O in C=CCOC=Cc1ccco1 427.0, S-H in S 380.5
Formed: C-S in SC=Cc1ccco1 370.0, O-H in C=CCO 442.0
ΔH = 807.5 - 812.0 = -4.5 kJ/mol

CP(C)CCc1ccc([N+](=O)[O-])cc1 + Cl -> CP(C)CCCl + O=[N+]([O-])c1ccccc1
Broken: C-C in CP(C)CCc1ccc([N+](=O)[O-])cc1 429.9, Cl-H in Cl 431.1
Formed: C-Cl in CP(C)CCCl 348.2, C-H in O=[N+]([O-])c1ccccc1 474.3
ΔH = 861.0 - 822.5 = 38.5 kJ/mol

CC(=O)OC1CCCC1Cc1ccccc1 + Br -> CC(=O)OC1CCCC1Br + Cc1ccccc1
Broken: C-C in CC(=O)OC1CCCC1Cc1ccccc1 319.8, Br-H in Br 364.7
Formed: C-Br in CC(=O)OC1CCCC1Br 291.6, C-H in Cc1ccccc1 374.7
ΔH = 684.5 - 666.3 = 18.2 kJ/mol